Computed positions (bohr), relaxed molecules. Atoms in no particular order

atom x y z
C1 0.800 1.332 1.872
H2 -0.697 -3.739 -7.073
C3 -1.405 -2.674 -3.005
C4 -1.316 -0.352 -1.925
O5 -0.690 1.426 -3.688
H6 -2.550 -0.929 1.812
O7 0.785 2.586 4.208
O8 4.925 0.949 -0.335
F9 -0.639 -0.767 6.335
C10 -0.806 -2.321 -5.622
C11 3.001 1.134 0.702
F12 3.348 -0.054 6.255
C13 1.095 1.060 6.238
H14 0.106 1.341 -7.513
H15 -2.938 2.196 0.724
F16 0.883 2.471 8.278
C17 -0.392 0.186 -5.920
H18 -1.842 -4.416 -2.054
C19 -1.669 0.568 0.705

SMILES: O=C=C(Cc1ccco1)OC(F)(F)F

---

atom x y z
C1 -2.862 1.819 -1.320
Cl2 4.435 -2.646 -2.872
H3 -1.427 1.826 -2.810
H4 -0.529 3.309 1.667
H5 -3.005 1.266 2.698
H6 -3.862 3.614 -1.385
C7 4.524 -1.513 0.279
O8 -4.690 -0.067 -1.741
H9 6.282 -0.500 0.532
H10 -3.933 -1.685 -1.396
C11 -1.567 1.578 1.264
H12 4.332 -3.126 1.528
O13 2.586 0.257 0.703
C14 0.244 -0.591 1.235
S15 -0.533 -3.543 1.618

SMILES: OCCC(=S)OCCl